**Calculated isomers (gas phase, 298.15 K)**

**C14H22N4S (±0.3 kcal/mol)**

isomer,enthalpy above the lowest of these (kcal/mol)
CC(C)[C@@H]1NC[C@@H]2Cc3cncnc3[C@H]2[C@@]1(S)CN,4.3
CC(C)[C@@H]1NC[C@@H]2Cc3cncnc3[C@H]2[C@]1(S)CN,3.2
CC(C)[C@@H]1NC[C@H]2Cc3cncnc3[C@@H]2[C@@]1(S)CN,1.3
CC(C)[C@@H]1NC[C@@H]2Cc3cncnc3[C@@H]2[C@@]1(S)CN,0.0

**C10H16O3 (±0.2 kcal/mol)**

isomer,enthalpy above the lowest of these (kcal/mol)
C=C[C@@H](OC/C=C\COC)C(C)=O,2.9
C=C[C@@H](OC/C=C/COC)C(C)=O,0.0

**C4H6F2O2 (±0.4 kcal/mol)**

isomer,enthalpy above the lowest of these (kcal/mol)
OC/C(O)=C/C(F)F,3.6
O/C=C(\O)CC(F)F,0.0

**C7H8BrNOS2 (±0.5 kcal/mol)**

isomer,enthalpy above the lowest of these (kcal/mol)
C=CCS[C@@H](Br)Sc1ccon1,26.1
C=Cn1c(Br)cc(S)c1SCO,0.0

**C7H10FNO (±0.5 kcal/mol)**

isomer,enthalpy above the lowest of these (kcal/mol)
O=C1C[C@@H](C2CC2)CN1F,68.3
C#CCCOC(=N)CCF,57.1
N#C[C@@](O)(CCF)C1CC1,38.0
CC(C)(C)c1coc(F)n1,14.3
NC(=O)[C@@H]1C=CCC[C@H]1F,0.0

**C13H17NO3 (±0.3 kcal/mol)**

isomer,enthalpy above the lowest of these (kcal/mol)
CC(C)(C)c1cc(C#C[C@@H]2OCC[C@H]2O)no1,0.1
CC(C)(C)c1cc(C#C[C@@H]2OCC[C@@H]2O)no1,0.0

**C15H21NO2S2 (±0.3 kcal/mol)**

isomer,enthalpy above the lowest of these (kcal/mol)
O=S(=O)(c1c[nH]c2c1CC2)[C@@H]1CC[C@@H]2CCSCC[C@@H]21,7.4
O=S(=O)(c1c[nH]c2c1CC2)[C@@H]1CC[C@H]2CCSCC[C@@H]21,4.5
O=S(=O)(c1c[nH]c2c1CC2)[C@@H]1CC[C@H]2CCSCC[C@H]21,3.0
O=S(=O)(c1c[nH]c2c1CC2)[C@@H]1CC[C@@H]2CCSCC[C@H]21,0.0

**C6H11NO4S (±0.2 kcal/mol)**

isomer,enthalpy above the lowest of these (kcal/mol)
CC(=O)C/C(CS(C)(=O)=O)=N/O,1.0
CC(=O)C/C(CS(C)(=O)=O)=N\O,0.0